A distorted molecule: calculated positions (bohr), relaxed positions (bohr), forces (hartree/bohr, ±0.00018) and work on the way back, half of force times distance (hartree); atoms in the order of the SMILES, hydrogens last

## N#CC[C@H]1CC[C@@H](c2ccc(Cl)cc2)C1=O

N1: at (-2.684, -3.221, 4.710); relaxed (-2.673, -3.228, 4.698); force (-0.0007, -0.0027, -0.0009); work (0.0000)
C2: at (-0.503, -3.276, 4.815); relaxed (-0.493, -3.180, 4.857); force (-0.0006, 0.0080, 0.0016); work (0.0004)
C3: at (2.254, -3.127, 4.898); relaxed (2.270, -3.079, 4.922); force (-0.0005, 0.0066, 0.0039); work (0.0002)
C4: at (3.400, -2.555, 2.349); relaxed (3.381, -2.540, 2.302); force (-0.0192, 0.0138, -0.0199); work (0.0008)
C5: at (2.555, -4.286, 0.182); relaxed (2.543, -4.350, 0.196); force (0.0058, -0.0245, 0.0132); work (0.0008)
C6: at (0.547, -2.858, -1.279); relaxed (0.520, -2.911, -1.312); force (0.0066, -0.0261, -0.0430); work (0.0013)
C7: at (1.399, -0.176, -1.325); relaxed (1.370, -0.142, -1.224); force (-0.0227, 0.0237, 0.0550); work (0.0035)
C8: at (-0.583, 1.768, -1.764); relaxed (-0.609, 1.803, -1.792); force (-0.0234, 0.0309, -0.0171); work (0.0011)
C9: at (-2.812, 1.962, -0.311); relaxed (-2.792, 1.954, -0.317); force (0.0394, -0.0357, 0.0085); work (0.0005)
C10: at (-4.607, 3.698, -0.786); relaxed (-4.641, 3.740, -0.832); force (-0.0154, 0.0381, -0.0291); work (0.0017)
C11: at (-4.292, 5.401, -2.803); relaxed (-4.300, 5.395, -2.842); force (0.0045, -0.0064, -0.0037); work (0.0001)
Cl12: at (-6.617, 7.605, -3.483); relaxed (-6.606, 7.621, -3.498); force (0.0007, -0.0017, 0.0018); work (0.0000)
C13: at (-2.132, 5.285, -4.350); relaxed (-2.147, 5.290, -4.330); force (-0.0415, 0.0358, 0.0070); work (0.0005)
C14: at (-0.359, 3.594, -3.723); relaxed (-0.311, 3.489, -3.787); force (0.0452, -0.0565, 0.0095); work (0.0037)
C15: at (2.453, 0.125, 1.476); relaxed (2.526, 0.080, 1.411); force (0.0183, -0.0391, -0.0321); work (0.0026)
O16: at (2.733, 1.992, 2.661); relaxed (2.691, 1.970, 2.668); force (-0.0036, 0.0264, 0.0162); work (-0.0002)
H17: at (2.839, -1.627, 6.187); relaxed (2.828, -1.580, 6.218); force (-0.0047, -0.0011, 0.0026); work (0.0000)
H18: at (2.929, -4.886, 5.618); relaxed (2.976, -4.870, 5.650); force (0.0074, -0.0131, 0.0060); work (0.0002)
H19: at (5.425, -2.451, 2.503); relaxed (5.430, -2.498, 2.522); force (0.0079, 0.0007, 0.0037); work (0.0000)
H20: at (1.841, -6.102, 0.934); relaxed (1.833, -6.135, 0.935); force (0.0002, 0.0085, -0.0037); work (-0.0001)
H21: at (4.155, -4.834, -1.008); relaxed (4.147, -4.779, -1.023); force (-0.0015, 0.0065, -0.0002); work (0.0002)
H22: at (0.348, -3.621, -3.241); relaxed (0.332, -3.603, -3.238); force (0.0030, 0.0050, 0.0145); work (0.0000)
H23: at (-1.272, -3.127, -0.458); relaxed (-1.316, -3.089, -0.395); force (-0.0133, 0.0051, 0.0111); work (0.0007)
H24: at (2.988, 0.150, -2.484); relaxed (2.961, 0.097, -2.532); force (0.0197, 0.0006, -0.0183); work (0.0002)
H25: at (-3.100, 0.685, 1.259); relaxed (-3.063, 0.674, 1.258); force (-0.0003, -0.0023, 0.0007); work (0.0000)
H26: at (-6.293, 3.793, 0.297); relaxed (-6.327, 3.858, 0.310); force (-0.0103, 0.0009, 0.0086); work (0.0003)
H27: at (-1.874, 6.620, -5.896); relaxed (-1.912, 6.596, -5.880); force (-0.0022, -0.0052, 0.0046); work (0.0001)
H28: at (1.312, 3.417, -4.895); relaxed (1.378, 3.409, -4.938); force (0.0012, 0.0038, -0.0005); work (0.0000)

Sum of the work: 0.0187 hartree. Energy above the relaxed shape: 0.0187 hartree